Tautomers, calculated (isolated molecules, 298.15 K, ±1.5 kJ/mol)

tautomer A: tautomer B, ΔH (A to B) (kJ/mol), ΔG (A to B) (kJ/mol)
C=CC1CC=C(O)O1: C=CC1CCC(=O)O1, -103, -100
OC(F)=CC1CC1: O=C(F)CC1CC1, -103, -102
C=CCOC(O)=NCC: C=CCOC(=O)NCC, -81, -83
C#CCC(O)=NCBr: C#CCC(=O)NCBr, -65, -67
C#CC=C(O)NCBr: C#CCC(=O)NCBr, -62, -64
CC=CC=CC=O: C=CC=CCC=O, 29, 27
C=CC=CC=CO: C=CC=CCC=O, -11, -14
O=NCCF: ON=CCF, -61, -60